Computed conformers (isolated molecules, atoms numbered as in the SMILES, hydrogens last, ±0.1 kcal/mol):

CS(=O)(=O)BCCC#N:

conformer,shape,energy above the lowest (kcal/mol)
1,C1-S2-B5-C6 175°; S2-B5-C6-C7 3°; B5-C6-C7-C8 -179°,0.00
2,C1-S2-B5-C6 -179°; S2-B5-C6-C7 180°; B5-C6-C7-C8 -179°,2.14

CS(=O)(=O)BCCF:

conformer,shape,energy above the lowest (kcal/mol)
1,C1-S2-B5-C6 -180°; S2-B5-C6-C7 0°; B5-C6-C7-F8 179°,0.00
2,C1-S2-B5-C6 -168°; S2-B5-C6-C7 167°; B5-C6-C7-F8 -58°,0.48

CS(=O)(=O)BCc1ccc(C#N)cc1:

conformer,shape,energy above the lowest (kcal/mol)
1,C1-S2-B5-C6 156°; S2-B5-C6-C7 -103°; B5-C6-C7-C8 -92°,0.00
2,C1-S2-B5-C6 -168°; S2-B5-C6-C7 172°; B5-C6-C7-C8 -100°,2.37